**Calculated conformers (gas phase, atoms numbered as in the SMILES, hydrogens last, from a machine-learned potential, ±0.004 eV)**

C#Cc1ncc(C(O)O)cc1C(C)C

conformer,shape,energy above the lowest (eV)
1,C5-C6-C7-O8 160°; C6-C7-O8-H18 178°; C6-C7-O9-H19 55°; C10-C11-C12-C13 95°,0.000
2,C5-C6-C7-O8 141°; C6-C7-O8-H18 -57°; C6-C7-O9-H19 -176°; C10-C11-C12-C13 60°,0.017
3,C5-C6-C7-O8 41°; C6-C7-O8-H18 54°; C6-C7-O9-H19 178°; C10-C11-C12-C13 117°,0.065
4,C5-C6-C7-O8 16°; C6-C7-O8-H18 -177°; C6-C7-O9-H19 -56°; C10-C11-C12-C13 116°,0.073
5,C5-C6-C7-O8 158°; C6-C7-O8-H18 -57°; C6-C7-O9-H19 45°; C10-C11-C12-C13 59°,0.125

C#Cc1ncc(/C=N/c2cocc2/C=C/C(N)=O)o1

conformer,shape,energy above the lowest (eV)
1,C5-C6-C7-N8 -178°; C7-N8-C9-C10 42°; C12-C13-C14-C15 178°; C14-C15-C16-N17 179°; C15-C16-N17-H27 -10°,0.000
2,C5-C6-C7-N8 6°; C7-N8-C9-C10 43°; C12-C13-C14-C15 -179°; C14-C15-C16-N17 -180°; C15-C16-N17-H27 -7°,0.003
3,C5-C6-C7-N8 -180°; C7-N8-C9-C10 137°; C12-C13-C14-C15 155°; C14-C15-C16-N17 178°; C15-C16-N17-H27 -175°,0.097
4,C5-C6-C7-N8 -2°; C7-N8-C9-C10 -42°; C12-C13-C14-C15 -179°; C14-C15-C16-N17 22°; C15-C16-N17-H27 26°,0.100

C#Cc1ncc(/C=N/c2cocc2/C=C\C(N)=O)o1

conformer,shape,energy above the lowest (eV)
1,C5-C6-C7-N8 2°; C7-N8-C9-C10 36°; C12-C13-C14-C15 0°; C14-C15-C16-N17 178°; C15-C16-N17-H27 -7°,0.000
2,C5-C6-C7-N8 -179°; C7-N8-C9-C10 37°; C12-C13-C14-C15 -8°; C14-C15-C16-N17 -173°; C15-C16-N17-H27 174°,0.011
3,C5-C6-C7-N8 -179°; C7-N8-C9-C10 147°; C12-C13-C14-C15 141°; C14-C15-C16-N17 -49°; C15-C16-N17-H27 169°,0.101
4,C5-C6-C7-N8 -177°; C7-N8-C9-C10 43°; C12-C13-C14-C15 115°; C14-C15-C16-N17 47°; C15-C16-N17-H27 176°; hydrogen bond N17-H···N8 2.01 Å,0.110
5,C5-C6-C7-N8 13°; C7-N8-C9-C10 -31°; C12-C13-C14-C15 149°; C14-C15-C16-N17 -48°; C15-C16-N17-H27 175°,0.114

C#Cc1ncc(/C=N\c2cocc2/C=C\C(N)=O)o1

conformer,shape,energy above the lowest (eV)
1,C5-C6-C7-N8 -17°; C7-N8-C9-C10 129°; C12-C13-C14-C15 -38°; C14-C15-C16-N17 -111°; C15-C16-N17-H27 176°,0.000
2,C5-C6-C7-N8 -14°; C7-N8-C9-C10 121°; C12-C13-C14-C15 146°; C14-C15-C16-N17 -49°; C15-C16-N17-H27 167°,0.072

C#Cc1ncc(F)c2c1CN(C(C)C)[C@@H](S(C)(=O)=O)N2

conformer,shape,energy above the lowest (eV)
1,C10-N11-C12-C13 72°; N11-C15-S16-C17 -57°,0.000
2,C10-N11-C12-C13 163°; N11-C15-S16-C17 -59°,0.011
3,C10-N11-C12-C13 73°; N11-C15-S16-C17 55°,0.044
4,C10-N11-C12-C13 158°; N11-C15-S16-C17 56°,0.105
5,C10-N11-C12-C13 -60°; N11-C15-S16-C17 53°,0.115

C#Cc1ncc(N(C)CC#N)nc1C

conformer,shape,energy above the lowest (eV)
1,C5-C6-N7-C8 -16°; C6-N7-C9-C10 79°,0.000
2,C5-C6-N7-C8 -10°; C6-N7-C9-C10 -143°,0.044
3,C5-C6-N7-C8 -161°; C6-N7-C9-C10 -70°,0.070
4,C5-C6-N7-C8 -160°; C6-N7-C9-C10 -72°,0.070